# Calculated bonds broken and formed (isolated molecules, 298.15 K, bond dissociation enthalpies in kJ/mol, machine-learned potential, ±2 kJ/mol)

O=CCNS(=O)(=O)c1cccc(C(F)(F)F)c1 + ClCl -> O=S(=O)(NCCl)c1cccc(C(F)(F)F)c1 + O=CCl
Broken: C-C in O=CCNS(=O)(=O)c1cccc(C(F)(F)F)c1 330, Cl-Cl in ClCl 242
Formed: C-Cl in O=S(=O)(NCCl)c1cccc(C(F)(F)F)c1 336, C-Cl in O=CCl 347
ΔH = 572 - 683 = -111 kJ/mol

N#Cc1cccc(C(=O)OCCl)c1 + F -> FCCl + N#Cc1cccc(C(=O)O)c1
Broken: C-O in N#Cc1cccc(C(=O)OCCl)c1 364, F-H in F 570
Formed: C-F in FCCl 459, O-H in N#Cc1cccc(C(=O)O)c1 463
ΔH = 934 - 922 = 12 kJ/mol

Brc1ccccn1 + F -> Fc1ccc(Br)nc1 + [H][H]
Broken: C-H in Brc1ccccn1 478, F-H in F 570
Formed: C-F in Fc1ccc(Br)nc1 525, H-H in [H][H] 435
ΔH = 1048 - 960 = 88 kJ/mol